## Reaction thermochemistry, calculated (gas phase, 298.15 K, ±3 kJ/mol)

| reaction | ΔH (kJ/mol) |
| --- | --- |
| C=CC(C(C)C)S(C)=O + hydrogen bromide, Br → CC(C)C(CCBr)S(C)=O | -66.2 |
| C=CC(C(C)C)S(C)=O + chlorine, ClCl → C=CC(C(C)CCl)S(C)=O + hydrogen chloride, Cl | -122.4 |
| COOC=CCF + bromine, BrBr → COOC(Br)C(Br)CF | -112.4 |
| COOC=CCF + hydrogen chloride, Cl → COOCC(Cl)CF | -52.8 |
| O=C1CCC(B(O)O)N1 + chlorine, ClCl → O=C1CC(Cl)C(B(O)O)N1 + hydrogen chloride, Cl | -124.7 |
| O=C1CCC(B(O)O)N1 + chlorine, ClCl → O=C1NC(B(O)O)CC1Cl + hydrogen chloride, Cl | -113.1 |